Geometry (computed, gas phase, Å, at the energy minimum)

O=C[C@H]1C[C@H]2C[C@@H](Cl)C[C@]2(C(=O)O)[C@@H](C(=O)N[C@@H]2CCCNC2)S1, C16H23ClN2O4S:

Rotational constants (GHz): 0.286, 0.143, 0.109

47
O=C[C@H]1C[C@H]2C[C@@H](Cl)C[C@]2(C(=O)O)[C@@H](C(=O)N[C@@H]2CCCNC2)S1
O -4.2274 -3.2402 1.9360
C -3.1993 -3.4077 1.3313
C -2.7216 -2.4889 0.2293
C -3.6384 -1.2995 -0.0021
C -3.0747 -0.4059 -1.0927
C -3.9133 0.7945 -1.5363
C -2.9066 1.7215 -2.2507
Cl -2.9517 3.3819 -1.5613
C -1.5190 1.0892 -2.0649
C -1.6698 0.1726 -0.8364
C -1.5072 1.0343 0.4132
O -0.4462 1.4918 0.7529
O -2.6393 1.2758 1.0920
C -0.6527 -0.9793 -0.7761
C 0.8089 -0.5330 -0.8502
O 1.2437 -0.1653 -1.9300
N 1.5562 -0.6250 0.2685
C 2.9069 -0.0870 0.3017
C 3.6817 -0.7015 1.4570
C 5.0831 -0.1030 1.5262
C 5.0124 1.4207 1.5826
N 4.2353 2.0139 0.5012
C 2.8996 1.4408 0.4141
S -1.0036 -2.0415 0.6617
H -2.5391 -4.2648 1.5505
H -2.6496 -3.1005 -0.6788
H -4.6175 -1.6793 -0.3027
H -3.7767 -0.7546 0.9281
H -2.9338 -1.0373 -1.9801
H -4.7231 0.4985 -2.2011
H -4.3479 1.3026 -0.6796
H -3.1405 1.8590 -3.3007
H -1.2884 0.4614 -2.9270
H -0.7219 1.8198 -1.9675
H -2.3980 1.8821 1.8055
H -0.7945 -1.5793 -1.6772
H 1.0672 -0.6913 1.1477
H 3.3747 -0.3630 -0.6454
H 3.7193 -1.7859 1.3464
H 3.1510 -0.4866 2.3918
H 5.6486 -0.4030 0.6393
H 5.6188 -0.4893 2.3954
H 6.0122 1.8535 1.5681
H 4.5440 1.7240 2.5235
H 4.7186 1.8821 -0.3791
H 2.3748 1.8689 -0.4379
H 2.3450 1.7237 1.3136

O=C[C@H]1C[C@H]2C[C@@H](Cl)C[C@@]2(C(=O)O)[C@H](C(=O)N[C@@H]2CCCNC2)S1, C16H23ClN2O4S:

Rotational constants (GHz): 0.250, 0.132, 0.105

47
O=C[C@H]1C[C@H]2C[C@@H](Cl)C[C@@]2(C(=O)O)[C@H](C(=O)N[C@@H]2CCCNC2)S1
O -1.4730 0.9403 -5.0664
C -0.3654 0.8502 -4.5996
C 0.0595 1.5281 -3.3183
C -1.0694 2.2886 -2.6512
C -0.5989 3.0644 -1.4270
C -1.7387 3.6019 -0.5657
C -1.0238 3.9348 0.7272
Cl -2.1304 4.2567 2.0875
C -0.1529 2.7121 0.9767
C 0.3121 2.2635 -0.4394
C 1.7925 2.6228 -0.6968
O 2.1342 3.3560 -1.5902
O 2.6818 2.1085 0.1431
C 0.0456 0.7653 -0.6477
C 0.5811 -0.1834 0.4218
O 1.3544 0.1708 1.3105
N 0.1294 -1.4416 0.3278
C 0.5658 -2.4956 1.2322
C 0.4440 -3.8481 0.5487
C 0.8390 -4.9582 1.5174
C 0.0264 -4.8562 2.8053
N 0.0993 -3.5473 3.4439
C -0.2482 -2.4738 2.5295
S 0.6916 0.1720 -2.2472
H 0.4120 0.2432 -5.0954
H 0.9061 2.1880 -3.5224
H -1.8732 1.5922 -2.4011
H -1.4921 2.9806 -3.3804
H 0.0045 3.9020 -1.7753
H -2.2450 4.4557 -1.0118
H -2.4846 2.8256 -0.3717
H -0.4201 4.8330 0.6128
H 0.6702 2.9058 1.6591
H -0.7742 1.9370 1.4288
H 2.2477 1.4560 0.7379
H -1.0399 0.6365 -0.6477
H -0.4648 -1.6786 -0.4502
H 1.6116 -2.2948 1.4752
H -0.5965 -3.9948 0.2373
H 1.0616 -3.8706 -0.3504
H 0.6913 -5.9345 1.0532
H 1.9027 -4.8707 1.7545
H -1.0266 -5.0523 2.5832
H 0.3476 -5.6087 3.5241
H 1.0284 -3.3944 3.8158
H -1.3079 -2.5726 2.2732
H -0.1149 -1.5152 3.0292

CC(=O)O[C@H]1CC(=O)N(CO)C1, C7H11NO4:

Rotational constants (GHz): 1.929, 0.519, 0.471

23
CC(=O)O[C@H]1CC(=O)N(CO)C1
C 3.6437 0.4184 0.3114
C 2.3501 0.0950 0.9931
O 2.2120 -0.6548 1.9250
O 1.3254 0.7615 0.4220
C 0.0365 0.5315 1.0159
C -0.9059 1.5621 0.4178
C -1.5509 0.8509 -0.7554
O -2.3020 1.3259 -1.5856
N -1.1885 -0.4629 -0.6969
C -1.8785 -1.4124 -1.5289
O -3.2119 -1.6167 -1.1285
C -0.5339 -0.8098 0.5520
H 4.4494 -0.1272 0.7884
H 3.8293 1.4887 0.3655
H 3.5776 0.1487 -0.7406
H 0.1352 0.5807 2.0957
H -1.6939 1.8313 1.1215
H -0.3972 2.4694 0.1058
H -1.8321 -1.0464 -2.5533
H -1.3746 -2.3716 -1.4524
H -3.6916 -0.8156 -1.3593
H 0.2493 -1.5487 0.4027
H -1.2474 -1.1980 1.2838

COCC(C)COC, C6H14O2:

Rotational constants (GHz): 2.505, 1.285, 0.954

22
COCC(C)COC
C 0.3833 -2.4812 1.5134
O -0.2783 -1.3979 0.9077
C 0.1579 -1.2109 -0.4236
C -0.5364 0.0037 -1.0099
C -2.0505 -0.1634 -1.0152
C -0.1512 1.2654 -0.2630
O 1.2434 1.4595 -0.3675
C 1.6624 2.5817 0.3705
H 0.0050 -2.5722 2.5278
H 1.4646 -2.3143 1.5449
H 0.1911 -3.4138 0.9733
H -0.0826 -2.1010 -1.0198
H 1.2428 -1.0669 -0.4424
H -0.1773 0.1050 -2.0376
H -2.5362 0.6875 -1.4924
H -2.4287 -0.2522 0.0019
H -2.3366 -1.0639 -1.5580
H -0.4406 1.1753 0.7905
H -0.6801 2.1277 -0.6888
H 1.1720 3.4942 0.0162
H 2.7360 2.6794 0.2370
H 1.4402 2.4583 1.4350

C[Si](C)(C)CSSCC(=O)O, C6H14O2S2Si:

Rotational constants (GHz): 1.147, 0.383, 0.331

25
C[Si](C)(C)CSSCC(=O)O
C 2.4499 -1.7051 0.2200
Si 0.6264 -1.5116 0.5667
C -0.2532 -3.1455 0.3772
C 0.3512 -0.8095 2.2706
C -0.0383 -0.2855 -0.7112
S -1.8163 -0.0626 -0.5048
S -2.3485 1.3411 -1.8756
C -2.1336 2.9115 -0.9759
C -0.6870 3.3038 -0.9290
O 0.0826 3.0164 -0.0485
O -0.3221 4.0022 -2.0207
H 2.6218 -2.0904 -0.7858
H 2.9066 -2.4002 0.9261
H 2.9697 -0.7504 0.3085
H -0.1059 -3.5582 -0.6219
H 0.1201 -3.8735 1.0990
H -1.3266 -3.0364 0.5363
H 0.7929 -1.4525 3.0334
H -0.7129 -0.7103 2.4883
H 0.8008 0.1803 2.3591
H 0.4627 0.6705 -0.5595
H 0.1640 -0.6451 -1.7210
H -2.7121 3.6489 -1.5289
H -2.5170 2.7922 0.0324
H 0.6247 4.1698 -1.9349